Acidities of CSCNC(=O)CO, calculated (gas phase, 298.15 K, ±1.9 kJ/mol):

ion formed	atom	deprotonation enthalpy (kJ/mol)
CSC[N-]C(=O)CO	N	1442
CSCNC(=O)C[O-]	O	1488
CSCNC(=O)[CH-]O	C	1539